**Calculated tautomers (isolated molecules, 298.15 K, from a machine-learned potential, ±0.014 eV)**

tautomer A: tautomer B; ΔH (A to B) (eV); ΔG (A to B) (eV); B at equilibrium (%)
- CN(C)CCN=O: CN(C)CC=NO; -0.685; -0.679; >99